Conformers, computed (gas phase, atoms numbered as in the SMILES, hydrogens last, machine-learned potential, ±0.1 kcal/mol)

C=C/C=C/C=C\C=C\CC#N

conformer,shape,ΔE (kcal/mol)
1,C1-C2-C3-C4 180°; C3-C4-C5-C6 -180°; C5-C6-C7-C8 180°; C7-C8-C9-C10 0°,0.00
2,C1-C2-C3-C4 -180°; C3-C4-C5-C6 180°; C5-C6-C7-C8 -180°; C7-C8-C9-C10 -123°,1.02
3,C1-C2-C3-C4 28°; C3-C4-C5-C6 180°; C5-C6-C7-C8 180°; C7-C8-C9-C10 -1°,3.10
4,C1-C2-C3-C4 179°; C3-C4-C5-C6 175°; C5-C6-C7-C8 -42°; C7-C8-C9-C10 0°,3.40
5,C1-C2-C3-C4 -179°; C3-C4-C5-C6 -37°; C5-C6-C7-C8 174°; C7-C8-C9-C10 5°,3.46

CCCO[SiH2]c1ccc([N+](=O)[O-])cc1

conformer,shape,ΔE (kcal/mol)
1,C1-C2-C3-O4 63°; C2-C3-O4-Si5 -160°; C3-O4-Si5-C6 60°; O4-Si5-C6-C7 46°; C8-C9-N10-O11 -180°,0.00
2,C1-C2-C3-O4 63°; C2-C3-O4-Si5 -174°; C3-O4-Si5-C6 -62°; O4-Si5-C6-C7 142°; C8-C9-N10-O11 -179°,0.28
3,C1-C2-C3-O4 -63°; C2-C3-O4-Si5 173°; C3-O4-Si5-C6 58°; O4-Si5-C6-C7 -105°; C8-C9-N10-O11 179°,0.42
4,C1-C2-C3-O4 65°; C2-C3-O4-Si5 -136°; C3-O4-Si5-C6 -59°; O4-Si5-C6-C7 -50°; C8-C9-N10-O11 179°,0.55
5,C1-C2-C3-O4 -63°; C2-C3-O4-Si5 177°; C3-O4-Si5-C6 -176°; O4-Si5-C6-C7 -155°; C8-C9-N10-O11 -179°,0.58

COc1ccc([C@](C)(CCn2cnnc2)C(C)C)cc1

conformer,shape,ΔE (kcal/mol)
1,C1-O2-C3-C4 0°; C5-C6-C7-C8 177°; C6-C7-C9-C10 43°; C7-C9-C10-N11 62°; C9-C10-N11-C12 -108°,0.00
2,C1-O2-C3-C4 -180°; C5-C6-C7-C8 176°; C6-C7-C9-C10 55°; C7-C9-C10-N11 -173°; C9-C10-N11-C12 88°,0.37
3,C1-O2-C3-C4 2°; C5-C6-C7-C8 159°; C6-C7-C9-C10 64°; C7-C9-C10-N11 -170°; C9-C10-N11-C12 -85°,1.30
4,C1-O2-C3-C4 0°; C5-C6-C7-C8 -21°; C6-C7-C9-C10 63°; C7-C9-C10-N11 -171°; C9-C10-N11-C12 -84°,1.33
5,C1-O2-C3-C4 -1°; C5-C6-C7-C8 140°; C6-C7-C9-C10 66°; C7-C9-C10-N11 -172°; C9-C10-N11-C12 -84°,1.58

CC(=O)N[C@H]1C[C@H]1NCC(C)C

conformer,shape,ΔE (kcal/mol)
1,C1-C2-N4-C5 178°; C2-N4-C5-C6 122°; C6-C7-N8-C9 163°; C7-N8-C9-C10 -175°; N8-C9-C10-C11 62°,0.00
2,C1-C2-N4-C5 -177°; C2-N4-C5-C6 112°; C6-C7-N8-C9 164°; C7-N8-C9-C10 -174°; N8-C9-C10-C11 -174°,0.03
3,C1-C2-N4-C5 -179°; C2-N4-C5-C6 112°; C6-C7-N8-C9 175°; C7-N8-C9-C10 -82°; N8-C9-C10-C11 166°,0.75
4,C1-C2-N4-C5 -179°; C2-N4-C5-C6 112°; C6-C7-N8-C9 -76°; C7-N8-C9-C10 -57°; N8-C9-C10-C11 180°,0.96
5,C1-C2-N4-C5 -177°; C2-N4-C5-C6 111°; C6-C7-N8-C9 -89°; C7-N8-C9-C10 78°; N8-C9-C10-C11 59°,1.62

N#CC/C(O)=C\C(=O)CC1CCC1

conformer,shape,ΔE (kcal/mol)
1,C2-C3-C4-O5 -64°; C3-C4-O5-H16 178°; C4-C6-C7-O8 4°; C6-C7-C9-C10 174°; C7-C9-C10-C11 -70°,0.00
2,C2-C3-C4-O5 -61°; C3-C4-O5-H16 178°; C4-C6-C7-O8 5°; C6-C7-C9-C10 177°; C7-C9-C10-C11 -174°,0.01
3,C2-C3-C4-O5 62°; C3-C4-O5-H16 -178°; C4-C6-C7-O8 -1°; C6-C7-C9-C10 177°; C7-C9-C10-C11 -70°,0.01
4,C2-C3-C4-O5 -62°; C3-C4-O5-H16 178°; C4-C6-C7-O8 2°; C6-C7-C9-C10 -76°; C7-C9-C10-C11 -168°,0.49
5,C2-C3-C4-O5 78°; C3-C4-O5-H16 -176°; C4-C6-C7-O8 -4°; C6-C7-C9-C10 -79°; C7-C9-C10-C11 -177°,0.70

CCc1cccc(S(=O)(=O)NCNC(C)=O)c1

conformer,shape,ΔE (kcal/mol)
1,C1-C2-C3-C4 -172°; C6-C7-S8-O9 -131°; C7-S8-N11-C12 -67°; S8-N11-C12-N13 73°; N11-C12-N13-C14 58°,0.00
2,C1-C2-C3-C4 91°; C6-C7-S8-O9 -45°; C7-S8-N11-C12 68°; S8-N11-C12-N13 -72°; N11-C12-N13-C14 -58°,0.24
3,C1-C2-C3-C4 -4°; C6-C7-S8-O9 0°; C7-S8-N11-C12 -68°; S8-N11-C12-N13 71°; N11-C12-N13-C14 58°,0.53
4,C1-C2-C3-C4 -4°; C6-C7-S8-O9 -43°; C7-S8-N11-C12 68°; S8-N11-C12-N13 -73°; N11-C12-N13-C14 -59°,1.13
5,C1-C2-C3-C4 -89°; C6-C7-S8-O9 176°; C7-S8-N11-C12 -92°; S8-N11-C12-N13 -73°; N11-C12-N13-C14 -65°,1.33